## Conformers (computed, isolated molecules, atoms numbered as in the SMILES, hydrogens last, ±0.1 kcal/mol)

### C[C@@H](F)C(=O)c1cc(C(=O)NC(F)(F)F)c(S[Si](C)(C)C)c(Cl)n1

conformer: shape, relative energy (kcal/mol)
1: C1-C2-C4-O5 -102°; C2-C4-C6-C7 -174°; C7-C8-C9-O10 30°; C8-C9-N11-C12 -178°; C9-N11-C12-F13 177°, 0.00
2: C1-C2-C4-O5 2°; C2-C4-C6-C7 158°; C7-C8-C9-O10 -26°; C8-C9-N11-C12 177°; C9-N11-C12-F13 64°, 0.56
3: C1-C2-C4-O5 0°; C2-C4-C6-C7 160°; C7-C8-C9-O10 28°; C8-C9-N11-C12 -178°; C9-N11-C12-F13 59°, 0.80
4: C1-C2-C4-O5 97°; C2-C4-C6-C7 -155°; C7-C8-C9-O10 28°; C8-C9-N11-C12 -178°; C9-N11-C12-F13 -63°, 1.18
5: C1-C2-C4-O5 -103°; C2-C4-C6-C7 -173°; C7-C8-C9-O10 82°; C8-C9-N11-C12 -171°; C9-N11-C12-F13 175°, 1.19

### C[C@@H](F)C(=O)c1nn(C(C)(C)C)nc1Cl

1: C1-C2-C4-O5 -101°; C2-C4-C6-N7 7°; N7-N8-C9-C10 27°, 0.00
2: C1-C2-C4-O5 -2°; C2-C4-C6-N7 -12°; N7-N8-C9-C10 0°, 0.17
3: C1-C2-C4-O5 -1°; C2-C4-C6-N7 -13°; N7-N8-C9-C10 -58°, 0.49
4: C1-C2-C4-O5 11°; C2-C4-C6-N7 159°; N7-N8-C9-C10 94°, 1.96
5: C1-C2-C4-O5 79°; C2-C4-C6-N7 -148°; N7-N8-C9-C10 116°, 2.60

### C[C@@H](F)[C@](C)(Cl)c1cc(C(=O)Oc2ccccc2)cc(F)n1

1: C1-C2-C4-C5 62°; C2-C4-C7-C8 114°; C8-C9-C10-O11 -180°; C9-C10-O12-C13 -179°; C10-O12-C13-C14 115°, 0.00
2: C1-C2-C4-C5 61°; C2-C4-C7-C8 113°; C8-C9-C10-O11 3°; C9-C10-O12-C13 179°; C10-O12-C13-C14 65°, 0.28
3: C1-C2-C4-C5 61°; C2-C4-C7-C8 118°; C8-C9-C10-O11 5°; C9-C10-O12-C13 178°; C10-O12-C13-C14 -58°, 0.28
4: C1-C2-C4-C5 -65°; C2-C4-C7-C8 69°; C8-C9-C10-O11 178°; C9-C10-O12-C13 179°; C10-O12-C13-C14 -95°, 1.15
5: C1-C2-C4-C5 -65°; C2-C4-C7-C8 67°; C8-C9-C10-O11 -4°; C9-C10-O12-C13 178°; C10-O12-C13-C14 -82°, 1.33